# Isomers, computed (isolated molecules, 298.15 K)

## C5H8FN5O (±0.02 eV)

isomer                 relative enthalpy (eV)
CN(C)c1nc(F)nn1C(N)=O  0.000
NCN(N)c1cc(O)nc(F)n1   0.299
NNc1cnnnc1C[C@@H](O)F  2.615

## C5H6F2 (±0.007 eV)

isomer         relative enthalpy (eV)
C=C/C=C/C(F)F  0.000
C=C/C=C\C(F)F  0.088

## C14H32N2O4S2Si (±0.014 eV)

isomer                                                     relative enthalpy (eV)
CS[C@@]1(CNCS(N)(=O)=O)C[C@]1(C)COCO[C@H](C)[Si](C)(C)C    0.000
CS[C@@]1(CNCS(N)(=O)=O)C[C@@]1(C)COCO[C@H](C)[Si](C)(C)C   0.048
CS[C@@]1(CNCS(N)(=O)=O)C[C@@]1(C)COCO[C@@H](C)[Si](C)(C)C  0.096
CS[C@@]1(CNCS(N)(=O)=O)C[C@]1(C)COCO[C@@H](C)[Si](C)(C)C   0.111

## C9H10FN3O2S (±0.011 eV)

isomer                            relative enthalpy (eV)
N#C[C@@H]1CSCC[C@]1(F)OCc1ncno1   0.000
N#C[C@@H]1CSCC[C@@]1(F)OCc1ncno1  0.024